Bonds broken and formed, calculated (isolated molecules, 298.15 K, bond dissociation enthalpies in kcal/mol, ±0.4 kcal/mol)

N#CC1CCN1 + O → N#CO + C1CNC1: ΔH 21.8 kcal/mol
  broken: C-C in N#CC1CCN1 115.7, O-H in O 118.6
  formed: C-O in N#CO 117.6, C-H in C1CNC1 94.9